# Calculated deprotonation enthalpies (gas phase, 298.15 K, machine-learned potential, ±2 kJ/mol)

## CC1CCCC(Cc2ccccc2)N1

ion formed	atom	deprotonation enthalpy (kJ/mol)
CC1CCCC(Cc2ccccc2)[N-]1	N	1602.1

## CC(OS(C)(=O)=O)c1ccc(C#N)cc1

ion formed	atom	deprotonation enthalpy (kJ/mol)
[CH2-]S(=O)(=O)OC(C)c1ccc(C#N)cc1	C	1482.9

## O=[N+]([O-])Cc1cccc(O[N+](=O)[O-])c1

ion formed	atom	deprotonation enthalpy (kJ/mol)
O=[N+]([O-])[CH-]c1cccc(O[N+](=O)[O-])c1	C	1393.0

## CCCC(CC(=O)OC)C(=O)OC

ion formed	atom	deprotonation enthalpy (kJ/mol)
CCCC([CH-]C(=O)OC)C(=O)OC	C	1528.3
CCC[C-](CC(=O)OC)C(=O)OC	C	1536.4

## O=Cc1cc(Cc2ccccc2)oc1C(=O)O

ion formed	atom	deprotonation enthalpy (kJ/mol)
O=Cc1cc(Cc2ccccc2)oc1C(=O)[O-]	O	1376.8

## CC(C)CNC(=O)OCC(C)C

ion formed	atom	deprotonation enthalpy (kJ/mol)
CC(C)C[N-]C(=O)OCC(C)C	N	1502.0

## CC(C)(C)c1cccc(S(=O)(=O)NCCN)c1

ion formed	atom	deprotonation enthalpy (kJ/mol)
CC(C)(C)c1cccc(S(=O)(=O)[N-]CCN)c1	N	1429.2